Conformers of CO[C@H](O)CC(=O)COC(F)(F)F, computed (gas phase, atoms numbered as in the SMILES, hydrogens last, from a machine-learned potential, ±0.4 kJ/mol)

conformer: shape, ΔE (kJ/mol)
1: C1-O2-C3-O4 -63°; O2-C3-O4-H18 -76°; O2-C3-C5-C6 56°; C3-C5-C6-O7 64°; C5-C6-C8-O9 -34°; hydrogen bond O4-H···O7 2.05 Å, 0.00
2: C1-O2-C3-O4 -62°; O2-C3-O4-H18 -78°; O2-C3-C5-C6 58°; C3-C5-C6-O7 64°; C5-C6-C8-O9 178°; hydrogen bond O4-H···O7 2.04 Å, 1.34
3: C1-O2-C3-O4 -67°; O2-C3-O4-H18 -61°; O2-C3-C5-C6 -58°; C3-C5-C6-O7 -74°; C5-C6-C8-O9 32°, 7.40
4: C1-O2-C3-O4 -66°; O2-C3-O4-H18 -72°; O2-C3-C5-C6 30°; C3-C5-C6-O7 -122°; C5-C6-C8-O9 23°; hydrogen bond O4-H···O9 1.99 Å, 8.38
5: C1-O2-C3-O4 -66°; O2-C3-O4-H18 -63°; O2-C3-C5-C6 -45°; C3-C5-C6-O7 125°; C5-C6-C8-O9 -29°, 8.42